**Acidities (calculated, gas phase, 298.15 K, machine-learned potential, ±1.9 kJ/mol)**

**N#CCN=CCC1CC1**

ion formed	atom	deprotonation enthalpy (kJ/mol)
N#C[CH-]N=CCC1CC1	C	1486

**c1onc2c1CCN2**

ion formed	atom	deprotonation enthalpy (kJ/mol)
c1onc2c1CC[N-]2	N	1513

**CC(=O)NC=CCOO**

ion formed	atom	deprotonation enthalpy (kJ/mol)
CC(=O)[N-]C=CCOO	N	1439
CC(=O)NC=CCO[O-]	O	1495
[CH2-]C(=O)NC=CCOO	C	1512

**CCC(N)C(N)=O**

ion formed	atom	deprotonation enthalpy (kJ/mol)
CCC(N)C([NH-])=O	N	1497
CC[C-](N)C(N)=O	C	1576
CCC([NH-])C(N)=O	N	1585

**O=CC(=O)C(F)F**

ion formed	atom	deprotonation enthalpy (kJ/mol)
O=CC(=O)[C-](F)F	C	1460

**CC(CC(N)=O)C(=O)O**

ion formed	atom	deprotonation enthalpy (kJ/mol)
CC(CC(N)=O)C(=O)[O-]	O	1386
CC([CH-]C(N)=O)C(=O)O	C	1470
C[C-](CC(N)=O)C(=O)O	C	1484

**O=C1OC(F)CC1S**

ion formed	atom	deprotonation enthalpy (kJ/mol)
O=C1OC(F)CC1[S-]	S	1404
O=C1OC(F)C[C-]1S	C	1460

**NCC[SiH2]O**

ion formed	atom	deprotonation enthalpy (kJ/mol)
NCC[SiH2][O-]	O	1482